## Effects of one substituent (calculated, gas phase, 298.15 K, machine-learned potential, ±2 kJ/mol)

### Bond dissociation enthalpy

{"substituent": "methylthio", "molecule": "CSCC(C)(C)c1ccccc1", "product": "[CH2]C(C)(CSC)c1ccccc1 + [H]", "bond_dissociation_enthalpy_kj_per_mol": 425.4}
{"substituent": "isopropyl", "molecule": "CC(C)CC(C)(C)c1ccccc1", "product": "[CH2]C(C)(CC(C)C)c1ccccc1 + [H]", "bond_dissociation_enthalpy_kj_per_mol": 425.8}
{"substituent": "hydroxy", "molecule": "CC(C)(CO)c1ccccc1", "product": "[CH2]C(C)(CO)c1ccccc1 + [H]", "bond_dissociation_enthalpy_kj_per_mol": 426.0}
{"substituent": "acetyl", "molecule": "CC(=O)CC(C)(C)c1ccccc1", "product": "[CH2]C(C)(CC(C)=O)c1ccccc1 + [H]", "bond_dissociation_enthalpy_kj_per_mol": 426.1}
{"substituent": "methoxy", "molecule": "COCC(C)(C)c1ccccc1", "product": "[CH2]C(C)(COC)c1ccccc1 + [H]", "bond_dissociation_enthalpy_kj_per_mol": 426.1}
{"substituent": "fluoro", "molecule": "CC(C)(CF)c1ccccc1", "product": "[CH2]C(C)(CF)c1ccccc1 + [H]", "bond_dissociation_enthalpy_kj_per_mol": 426.6}
{"substituent": "chloro", "molecule": "CC(C)(CCl)c1ccccc1", "product": "[CH2]C(C)(CCl)c1ccccc1 + [H]", "bond_dissociation_enthalpy_kj_per_mol": 426.7}
{"substituent": "bromo", "molecule": "CC(C)(CBr)c1ccccc1", "product": "[CH2]C(C)(CBr)c1ccccc1 + [H]", "bond_dissociation_enthalpy_kj_per_mol": 426.9}
{"substituent": "vinyl", "molecule": "C=CCC(C)(C)c1ccccc1", "product": "[CH2]C(C)(CC=C)c1ccccc1 + [H]", "bond_dissociation_enthalpy_kj_per_mol": 427.0}
{"substituent": "cyclopropyl", "molecule": "CC(C)(CC1CC1)c1ccccc1", "product": "[CH2]C(C)(CC1CC1)c1ccccc1 + [H]", "bond_dissociation_enthalpy_kj_per_mol": 427.1}
{"substituent": "ethyl", "molecule": "CCCC(C)(C)c1ccccc1", "product": "[CH2]C(C)(CCC)c1ccccc1 + [H]", "bond_dissociation_enthalpy_kj_per_mol": 427.1}
{"substituent": "carboxy", "molecule": "CC(C)(CC(=O)O)c1ccccc1", "product": "[CH2]C(C)(CC(=O)O)c1ccccc1 + [H]", "bond_dissociation_enthalpy_kj_per_mol": 427.3}
{"substituent": "aminomethyl", "molecule": "CC(C)(CCN)c1ccccc1", "product": "[CH2]C(C)(CCN)c1ccccc1 + [H]", "bond_dissociation_enthalpy_kj_per_mol": 427.3}
{"substituent": "benzyl", "molecule": "CC(C)(CCc1ccccc1)c1ccccc1", "product": "[CH2]C(C)(CCc1ccccc1)c1ccccc1 + [H]", "bond_dissociation_enthalpy_kj_per_mol": 428.1}
{"substituent": "mercapto", "molecule": "CC(C)(CS)c1ccccc1", "product": "[CH2]C(C)(CS)c1ccccc1 + [H]", "bond_dissociation_enthalpy_kj_per_mol": 428.2}
{"substituent": "methyl", "molecule": "CCC(C)(C)c1ccccc1", "product": "[CH2]C(C)(CC)c1ccccc1 + [H]", "bond_dissociation_enthalpy_kj_per_mol": 428.4}
{"substituent": "phenyl", "molecule": "CC(C)(Cc1ccccc1)c1ccccc1", "product": "[CH2]C(C)(Cc1ccccc1)c1ccccc1 + [H]", "bond_dissociation_enthalpy_kj_per_mol": 428.6}
{"substituent": "formyl", "molecule": "CC(C)(CC=O)c1ccccc1", "product": "[CH2]C(C)(CC=O)c1ccccc1 + [H]", "bond_dissociation_enthalpy_kj_per_mol": 429.2}
{"substituent": "trifluoromethyl", "molecule": "CC(C)(CC(F)(F)F)c1ccccc1", "product": "[CH2]C(C)(CC(F)(F)F)c1ccccc1 + [H]", "bond_dissociation_enthalpy_kj_per_mol": 429.4}
{"substituent": "cyano", "molecule": "CC(C)(CC#N)c1ccccc1", "product": "[CH2]C(C)(CC#N)c1ccccc1 + [H]", "bond_dissociation_enthalpy_kj_per_mol": 430.2}

{"substituent": "acetyl", "molecule": "CC(=O)C(O)C(=O)OCCN", "product": "CC(=O)C(O)[C]=O + NCC[O]", "bond_dissociation_enthalpy_kj_per_mol": 418.6}
{"substituent": "aminomethyl", "molecule": "NCCOC(=O)C(O)CN", "product": "NCC[O] + NCC(O)[C]=O", "bond_dissociation_enthalpy_kj_per_mol": 422.8}
{"substituent": "mercapto", "molecule": "NCCOC(=O)C(O)S", "product": "NCC[O] + O=[C]C(O)S", "bond_dissociation_enthalpy_kj_per_mol": 423.5}
{"substituent": "acetoxy", "molecule": "CC(=O)OC(O)C(=O)OCCN", "product": "CC(=O)OC(O)[C]=O + NCC[O]", "bond_dissociation_enthalpy_kj_per_mol": 424.5}
{"substituent": "H", "molecule": "NCCOC(=O)CO", "product": "NCC[O] + O=[C]CO", "bond_dissociation_enthalpy_kj_per_mol": 425.0}
{"substituent": "methylthio", "molecule": "CSC(O)C(=O)OCCN", "product": "CSC(O)[C]=O + NCC[O]", "bond_dissociation_enthalpy_kj_per_mol": 425.2}
{"substituent": "cyclopropyl", "molecule": "NCCOC(=O)C(O)C1CC1", "product": "NCC[O] + O=[C]C(O)C1CC1", "bond_dissociation_enthalpy_kj_per_mol": 425.3}
{"substituent": "isopropyl", "molecule": "CC(C)C(O)C(=O)OCCN", "product": "CC(C)C(O)[C]=O + NCC[O]", "bond_dissociation_enthalpy_kj_per_mol": 426.1}
{"substituent": "ethynyl", "molecule": "C#CC(O)C(=O)OCCN", "product": "C#CC(O)[C]=O + NCC[O]", "bond_dissociation_enthalpy_kj_per_mol": 426.3}
{"substituent": "hydroxy", "molecule": "NCCOC(=O)C(O)O", "product": "NCC[O] + O=[C]C(O)O", "bond_dissociation_enthalpy_kj_per_mol": 426.3}
{"substituent": "hydroxymethyl", "molecule": "NCCOC(=O)C(O)CO", "product": "NCC[O] + O=[C]C(O)CO", "bond_dissociation_enthalpy_kj_per_mol": 426.8}
{"substituent": "carbamoyl", "molecule": "NCCOC(=O)C(O)C(N)=O", "product": "NCC[O] + NC(=O)C(O)[C]=O", "bond_dissociation_enthalpy_kj_per_mol": 427.4}
{"substituent": "fluoro", "molecule": "NCCOC(=O)C(O)F", "product": "NCC[O] + O=[C]C(O)F", "bond_dissociation_enthalpy_kj_per_mol": 427.5}
{"substituent": "benzyl", "molecule": "NCCOC(=O)C(O)Cc1ccccc1", "product": "NCC[O] + O=[C]C(O)Cc1ccccc1", "bond_dissociation_enthalpy_kj_per_mol": 427.7}
{"substituent": "acetamido", "molecule": "CC(=O)NC(O)C(=O)OCCN", "product": "CC(=O)NC(O)[C]=O + NCC[O]", "bond_dissociation_enthalpy_kj_per_mol": 428.0}
{"substituent": "trifluoromethyl", "molecule": "NCCOC(=O)C(O)C(F)(F)F", "product": "NCC[O] + O=[C]C(O)C(F)(F)F", "bond_dissociation_enthalpy_kj_per_mol": 430.8}
{"substituent": "bromo", "molecule": "NCCOC(=O)C(O)Br", "product": "NCC[O] + O=[C]C(O)Br", "bond_dissociation_enthalpy_kj_per_mol": 430.9}
{"substituent": "nitro", "molecule": "NCCOC(=O)C(O)[N+](=O)[O-]", "product": "NCC[O] + O=[C]C(O)[N+](=O)[O-]", "bond_dissociation_enthalpy_kj_per_mol": 431.0}
{"substituent": "phenyl", "molecule": "NCCOC(=O)C(O)c1ccccc1", "product": "NCC[O] + O=[C]C(O)c1ccccc1", "bond_dissociation_enthalpy_kj_per_mol": 431.2}
{"substituent": "methylsulfonyl", "molecule": "CS(=O)(=O)C(O)C(=O)OCCN", "product": "CS(=O)(=O)C(O)[C]=O + NCC[O]", "bond_dissociation_enthalpy_kj_per_mol": 439.9}

### Deprotonation enthalpy

{"substituent": "4-pyridyl", "molecule": "NC(O)(CCCl)c1ccncc1", "product": "[NH-]C(O)(CCCl)c1ccncc1", "deprotonation_enthalpy_kj_per_mol": 1527.3}
{"substituent": "difluoromethyl", "molecule": "NC(O)(CCCl)C(F)F", "product": "[NH-]C(O)(CCCl)C(F)F", "deprotonation_enthalpy_kj_per_mol": 1529.1}
{"substituent": "dimethylphosphino", "molecule": "CP(C)C(N)(O)CCCl", "product": "CP(C)C([NH-])(O)CCCl", "deprotonation_enthalpy_kj_per_mol": 1537.1}
{"substituent": "2-oxopropyl", "molecule": "CC(=O)CC(N)(O)CCCl", "product": "CC(=O)CC([NH-])(O)CCCl", "deprotonation_enthalpy_kj_per_mol": 1548.4}
{"substituent": "4-methoxyphenyl", "molecule": "COc1ccc(C(N)(O)CCCl)cc1", "product": "COc1ccc(C([NH-])(O)CCCl)cc1", "deprotonation_enthalpy_kj_per_mol": 1551.9}
{"substituent": "H", "molecule": "NC(O)CCCl", "product": "[NH-]C(O)CCCl", "deprotonation_enthalpy_kj_per_mol": 1574.7}